Enthalpies of isomers, computed (gas phase, 298.15 K):

C8H14F3N (±0.01 eV)

isomer: relative enthalpy (eV)
- NC[C@H]1CC[C@H](C(F)(F)F)CC1: 0.000
- NC[C@H]1CC[C@@H](C(F)(F)F)CC1: 0.063

C7H16N2O (±0.009 eV)

- CN(C)[C@@H]1CCOC[C@@H]1N: 0.000
- CN(C)[C@@H]1CCOC[C@H]1N: 0.016

C9H11NO (±0.02 eV)

- C[C@@H](CC=O)c1ccncc1: 0.000
- C#CC[C@@H](CCC#N)C(C)=O: 1.516
- C#CCC[C@@H](CC#N)CC=O: 1.813
- C#CC[C@@H](CN)c1ccco1: 2.086

C8H16N2O2Si (±0.01 eV)

- CC(=O)N/C=N\C(=O)C[Si](C)(C)C: 0.000
- CC(=O)N/C=N/C(=O)C[Si](C)(C)C: 0.071

C7H12N2O2 (±0.02 eV)

- CC(=O)N1C[C@@H](CN)CC1=O: 0.000
- CC(=O)[C@@H]1CCN(N)C(=O)C1: 1.139
- C=C[C@@H](N/C=C\OC)C(N)=O: 2.103
- CN(C)/C(=C/[N+](=O)[O-])C1CC1: 5.241

C18H24F2N2O (±0.014 eV)

- C#CCc1c(C[C@@H]2[C@@H](O)NCC[C@H]2NC)cc(C)cc1C(F)F: 0.000
- C#CCc1c(C[C@@H]2[C@@H](NC)CCN[C@@H]2O)cc(C)cc1C(F)F: 0.113
- C#CCc1c(C[C@H]2[C@@H](NC)CCN[C@@H]2O)cc(C)cc1C(F)F: 0.149
- C#CCc1c(C[C@@H]2[C@H](O)NCC[C@@H]2NC)cc(C)cc1C(F)F: 0.152